Distorted molecules, calculated forces (hartree/bohr, ±0.00018) and positions (bohr). Atoms in the order of the SMILES, hydrogens last

**CC(=O)N(C(=O)O)C1CCC1**

Energy above the relaxed shape: 0.0148 hartree

{"atoms": ["C", "C", "O", "N", "C", "O", "O", "C", "C", "C", "C", "H", "H", "H", "H", "H", "H", "H", "H", "H", "H", "H"],
 "forces": [[0.0196, -0.0015, -0.0106], [-0.0229, -0.0065, 0.0399], [0.0036, 0.0042, -0.0114], [0.0181, 0.0252, -0.0437], [-0.001, -0.0592, 0.0454], [0.0014, 0.0349, -0.029], [-0.0072, 0.003, 0.0028], [0.0034, 0.034, 0.0374], [0.0055, -0.017, 0.0077], [0.0044, 0.0399, -0.0448], [-0.0242, -0.029, -0.0119], [0.0013, -0.0012, 0.0073], [-0.0135, -0.0063, -0.0027], [0.0005, 0.0025, -0.0037], [0.0066, 0.0046, -0.0071], [0.0046, -0.0122, -0.0022], [0.0003, 0.0005, -0.0029], [-0.0106, 0.0084, -0.0046], [0.0001, -0.0151, 0.0156], [0.0066, -0.0101, 0.0051], [0.0002, 0.0025, 0.0051], [0.0032, -0.0017, 0.0083]],
 "positions": [[-0.996, 4.054, -2.655], [1.291, 2.304, -2.786], [3.063, 2.782, -4.157], [1.311, 0.226, -1.067], [3.46, -1.361, -1.035], [3.485, -3.166, 0.46], [5.349, -0.934, -2.582], [-0.794, -0.326, 0.566], [-0.321, -0.451, 3.487], [-2.497, -2.496, 3.646], [-2.053, -2.832, 0.711], [-1.231, 4.937, -0.834], [-2.673, 3.05, -3.142], [-0.668, 5.522, -4.032], [4.858, 0.58, -3.542], [-2.169, 1.214, 0.306], [-0.549, 1.26, 4.608], [1.503, -1.374, 3.928], [-2.185, -4.119, 4.752], [-4.325, -1.539, 3.934], [-0.771, -4.38, 0.265], [-3.707, -3.019, -0.546]]}

**Fc1ccc(CC(=S)c2ccc(F)cc2)cc1**

Energy above the relaxed shape: 0.1090 hartree

{"atoms": ["F", "C", "C", "C", "C", "C", "C", "S", "C", "C", "C", "C", "F", "C", "C", "C", "C", "H", "H", "H", "H", "H", "H", "H", "H", "H", "H"],
 "forces": [[0.0, 0.0, 0.0001], [0.0005, -0.0003, -0.0007], [-0.0005, 0.0, 0.0006], [0.0006, 0.0006, -0.0008], [-0.0004, -0.0004, 0.0003], [-0.0002, 0.0001, -0.0005], [0.0047, 0.0, -0.002], [0.0002, 0.0001, 0.0006], [0.0282, -0.0001, 0.0079], [0.002, 0.0001, -0.0005], [0.0054, 0.0015, -0.028], [0.031, 0.0076, -0.152], [0.0006, -0.001, 0.0195], [-0.2744, -0.0082, 0.1371], [0.1481, -0.0019, 0.0607], [-0.0005, -0.0003, 0.0001], [-0.0002, 0.0004, 0.0005], [0.0001, 0.0001, -0.0001], [-0.0002, 0.0, 0.0002], [0.0, -0.0002, 0.0002], [-0.0001, -0.0002, 0.0], [-0.0001, 0.0, 0.0001], [0.0037, 0.0001, -0.0021], [0.0608, 0.0018, -0.0369], [-0.0095, 0.0003, -0.0041], [0.0001, 0.0001, 0.0001], [0.0001, -0.0001, -0.0003]],
 "positions": [[-0.582, 6.947, 6.082], [0.187, 4.788, 4.996], [1.87, 4.907, 2.998], [2.653, 2.665, 1.878], [1.765, 0.339, 2.736], [2.664, -2.109, 1.556], [2.766, -2.012, -1.299], [5.516, -1.966, -2.706], [0.348, -1.941, -2.69], [0.313, -1.809, -5.337], [-1.942, -1.76, -6.662], [-4.187, -1.846, -5.318], [-6.371, -1.799, -6.59], [-3.709, -1.956, -3.002], [-1.968, -2.016, -1.408], [0.076, 0.297, 4.755], [-0.729, 2.518, 5.905], [2.54, 6.721, 2.347], [3.971, 2.733, 0.315], [1.417, -3.644, 2.149], [4.556, -2.552, 2.23], [2.09, -1.75, -6.336], [-1.985, -1.656, -8.7], [-6.036, -2.022, -1.735], [-2.022, -2.084, 0.628], [-0.627, -1.496, 5.447], [-2.038, 2.506, 7.471]]}